Enthalpies of isomers (calculated, gas phase, 298.15 K):

C6H14N2O2Si (±0.9 kJ/mol):

{"isomer": "C[Si](C)(C)/C(CC(N)=O)=N/O", "delta_h_relative_to_the_lowest_isomer_listed_kj_per_mol": 0.0}
{"isomer": "C[Si](C)(C)/C(CC(N)=O)=N\\O", "delta_h_relative_to_the_lowest_isomer_listed_kj_per_mol": 8.1}

C11H15NO (±2 kJ/mol):

{"isomer": "c1nc2c(o1)C[C@@H]1CCCC[C@H]1C2", "delta_h_relative_to_the_lowest_isomer_listed_kj_per_mol": 0.0}
{"isomer": "CN[C@@]1(CO)CCc2ccccc21", "delta_h_relative_to_the_lowest_isomer_listed_kj_per_mol": 36.4}
{"isomer": "CO[C@@H]1CCCc2ccnc(C)c21", "delta_h_relative_to_the_lowest_isomer_listed_kj_per_mol": 38.3}
{"isomer": "c1ccc(OC[C@@H]2CCNC2)cc1", "delta_h_relative_to_the_lowest_isomer_listed_kj_per_mol": 86.9}
{"isomer": "CC(C)(C)c1ccccc1/C=N/O", "delta_h_relative_to_the_lowest_isomer_listed_kj_per_mol": 169.6}

C11H16O2 (±1 kJ/mol):

{"isomer": "C=C[C@@H](OC/C=C/[C@@H]1CO1)C1CC1", "delta_h_relative_to_the_lowest_isomer_listed_kj_per_mol": 0.0}
{"isomer": "C=C[C@@H](OC/C=C/[C@H]1CO1)C1CC1", "delta_h_relative_to_the_lowest_isomer_listed_kj_per_mol": 0.4}
{"isomer": "C=C[C@@H](OC/C=C\\[C@@H]1CO1)C1CC1", "delta_h_relative_to_the_lowest_isomer_listed_kj_per_mol": 6.9}
{"isomer": "C=C[C@@H](OC/C=C\\[C@H]1CO1)C1CC1", "delta_h_relative_to_the_lowest_isomer_listed_kj_per_mol": 7.5}

C5H6BrNO (±0.8 kJ/mol):

{"isomer": "N#CCCO/C=C/Br", "delta_h_relative_to_the_lowest_isomer_listed_kj_per_mol": 0.0}
{"isomer": "N#CCCO/C=C\\Br", "delta_h_relative_to_the_lowest_isomer_listed_kj_per_mol": 1.2}

C10H20S (±0.9 kJ/mol):

{"isomer": "CS[C@@H]1CC[C@H](C(C)(C)C)C1", "delta_h_relative_to_the_lowest_isomer_listed_kj_per_mol": 0.0}
{"isomer": "CS[C@@H]1CC[C@@H](C(C)(C)C)C1", "delta_h_relative_to_the_lowest_isomer_listed_kj_per_mol": 1.0}

C10H18ClNO2S (±3 kJ/mol):

{"isomer": "CCO[C@@]1(Cl)CCOC[C@H]2CCS[C@H]2N1", "delta_h_relative_to_the_lowest_isomer_listed_kj_per_mol": 0.0}
{"isomer": "CC(=O)[C@@H]1[C@@H](Cl)C[C@@]1(S)NOC(C)(C)C", "delta_h_relative_to_the_lowest_isomer_listed_kj_per_mol": 134.8}

C14H19NO (±1.1 kJ/mol):

{"isomer": "Cc1ccc(/C=N/C(=O)CC(C)(C)C)cc1", "delta_h_relative_to_the_lowest_isomer_listed_kj_per_mol": 0.0}
{"isomer": "Cc1ccc(/C=N\\C(=O)CC(C)(C)C)cc1", "delta_h_relative_to_the_lowest_isomer_listed_kj_per_mol": 10.9}

C10H13F3N4O3S3 (±1.4 kJ/mol):

{"isomer": "O=S(=O)(Nc1ncns1)[C@@]12CCO[C@@H]1NC[C@H](C(F)(F)F)[C@H]2S", "delta_h_relative_to_the_lowest_isomer_listed_kj_per_mol": 0.0}
{"isomer": "O=S(=O)(Nc1ncns1)[C@@]12CCO[C@@H]1NC[C@H](C(F)(F)F)[C@@H]2S", "delta_h_relative_to_the_lowest_isomer_listed_kj_per_mol": 0.1}
{"isomer": "O=S(=O)(Nc1ncns1)[C@@]12CCO[C@@H]1NC[C@@H](C(F)(F)F)[C@@H]2S", "delta_h_relative_to_the_lowest_isomer_listed_kj_per_mol": 4.9}
{"isomer": "O=S(=O)(Nc1ncns1)[C@@]12CCO[C@@H]1NC[C@@H](C(F)(F)F)[C@H]2S", "delta_h_relative_to_the_lowest_isomer_listed_kj_per_mol": 18.3}